## Conformers, computed (gas phase, atoms numbered as in the SMILES, hydrogens last, machine-learned potential, ±0.4 kJ/mol)

### COCC(=O)/C=C/CC(C)C

conformer: shape, ΔE (kJ/mol)
1: C1-O2-C3-C4 71°; O2-C3-C4-O5 -152°; C3-C4-C6-C7 -177°; C6-C7-C8-C9 -118°; C7-C8-C9-C10 -173°, 0.0
2: C1-O2-C3-C4 -179°; O2-C3-C4-O5 179°; C3-C4-C6-C7 180°; C6-C7-C8-C9 -120°; C7-C8-C9-C10 -174°, 0.5
3: C1-O2-C3-C4 -65°; O2-C3-C4-O5 132°; C3-C4-C6-C7 -6°; C6-C7-C8-C9 -121°; C7-C8-C9-C10 64°, 0.5
4: C1-O2-C3-C4 74°; O2-C3-C4-O5 -2°; C3-C4-C6-C7 180°; C6-C7-C8-C9 -120°; C7-C8-C9-C10 63°, 3.0
5: C1-O2-C3-C4 -74°; O2-C3-C4-O5 3°; C3-C4-C6-C7 178°; C6-C7-C8-C9 -122°; C7-C8-C9-C10 -174°, 3.1

### O/N=C/c1nncnc1OC(F)(F)F

1: H15-O1-N2-C3 180°; N2-C3-C4-N5 180°; N8-C9-O10-C11 0°; C9-O10-C11-F12 -62°, 0.0
2: H15-O1-N2-C3 -179°; N2-C3-C4-N5 23°; N8-C9-O10-C11 0°; C9-O10-C11-F12 -62°, 8.2
3: H15-O1-N2-C3 180°; N2-C3-C4-N5 0°; N8-C9-O10-C11 1°; C9-O10-C11-F12 -62°, 8.3

17
O/N=C/c1nncnc1OC(F)(F)F conformer 1, 0.0 kJ/mol
O 2.01 -0.40 3.14
N 1.30 -0.07 1.99
C 0.84 -1.14 1.45
C 0.04 -1.11 0.23
N -0.35 -2.31 -0.19
N -1.08 -2.43 -1.30
C -1.40 -1.32 -1.95
N -1.05 -0.07 -1.61
C -0.34 0.03 -0.52
O 0.07 1.24 -0.07
C -0.27 2.38 -0.76
F 0.21 2.38 -1.99
F -1.58 2.55 -0.81
F 0.26 3.38 -0.09
H 2.31 0.46 3.45
H 1.02 -2.12 1.87
H -1.99 -1.45 -2.84

17
O/N=C/c1nncnc1OC(F)(F)F conformer 2, 8.2 kJ/mol
O 2.80 -2.36 -1.57
N 2.56 -1.29 -0.72
C 1.35 -0.90 -0.83
C 0.88 0.23 -0.03
N 1.76 1.11 0.44
N 1.34 2.13 1.19
C 0.04 2.24 1.42
N -0.92 1.41 0.97
C -0.48 0.42 0.25
O -1.34 -0.51 -0.27
C -2.69 -0.40 -0.04
F -2.98 -0.48 1.25
F -3.19 0.72 -0.53
F -3.24 -1.42 -0.66
H 3.72 -2.56 -1.39
H 0.65 -1.41 -1.49
H -0.27 3.07 2.02

17
O/N=C/c1nncnc1OC(F)(F)F conformer 3, 8.3 kJ/mol
O 3.21 -1.90 1.44
N 2.28 -0.90 1.71
C 1.45 -0.81 0.74
C 0.37 0.18 0.81
N 0.26 0.97 1.87
N -0.73 1.87 1.92
C -1.56 1.94 0.90
N -1.53 1.19 -0.22
C -0.56 0.32 -0.25
O -0.39 -0.51 -1.31
C -1.24 -0.43 -2.39
F -2.49 -0.70 -2.06
F -0.82 -1.33 -3.25
F -1.19 0.76 -2.96
H 3.77 -1.88 2.22
H 1.53 -1.45 -0.13
H -2.35 2.67 0.97

### O/N=C\c1nncnc1OC(F)(F)F

1: H15-O1-N2-C3 0°; N2-C3-C4-N5 0°; N8-C9-O10-C11 -1°; C9-O10-C11-F12 -61°; hydrogen bond O1-H···N5 1.76 Å, 0.0
2: H15-O1-N2-C3 -180°; N2-C3-C4-N5 -126°; N8-C9-O10-C11 7°; C9-O10-C11-F12 -65°, 6.7

17
O/N=C\c1nncnc1OC(F)(F)F conformer 1, 0.0 kJ/mol
O 2.73 -1.25 2.21
N 2.49 -1.79 0.99
C 1.53 -1.30 0.27
C 0.61 -0.22 0.60
N 0.72 0.40 1.77
N -0.11 1.40 2.09
C -1.02 1.74 1.21
N -1.22 1.18 -0.01
C -0.40 0.21 -0.29
O -0.47 -0.45 -1.48
C -1.44 -0.11 -2.39
F -2.65 -0.28 -1.91
F -1.31 1.14 -2.81
F -1.26 -0.92 -3.42
H 2.08 -0.53 2.38
H 1.41 -1.79 -0.69
H -1.69 2.55 1.48

17
O/N=C\c1nncnc1OC(F)(F)F conformer 2, 6.7 kJ/mol
O 0.55 1.68 1.69
N 0.03 0.79 2.63
C -0.73 -0.08 2.08
C -1.07 -0.16 0.65
N -2.35 -0.17 0.35
N -2.73 -0.20 -0.94
C -1.79 -0.23 -1.85
N -0.46 -0.30 -1.64
C -0.11 -0.28 -0.39
O 1.18 -0.44 -0.01
C 2.17 -0.46 -0.95
F 2.07 -1.51 -1.76
F 2.19 0.64 -1.68
F 3.30 -0.55 -0.29
H 1.09 2.26 2.23
H -1.21 -0.76 2.77
H -2.12 -0.22 -2.88

### O/N=C/c1ccc2nncnc2c1

1: H14-O1-N2-C3 -180°; N2-C3-C4-C5 1°, 0.0
2: H14-O1-N2-C3 180°; N2-C3-C4-C5 179°, 5.6

19
O/N=C/c1ccc2nncnc2c1 conformer 1, 0.0 kJ/mol
O 0.30 3.13 3.36
N -0.29 2.43 2.31
C 0.50 1.54 1.86
C 0.09 0.68 0.74
C -1.19 0.84 0.13
C -1.57 0.04 -0.90
C -0.68 -0.96 -1.38
N -1.07 -1.74 -2.41
N -0.25 -2.66 -2.85
C 0.96 -2.78 -2.24
N 1.43 -2.07 -1.24
C 0.59 -1.12 -0.78
C 0.96 -0.28 0.29
H -0.38 3.76 3.61
H 1.49 1.40 2.29
H -1.85 1.61 0.52
H -2.53 0.14 -1.38
H 1.59 -3.56 -2.65
H 1.94 -0.42 0.73

19
O/N=C/c1ccc2nncnc2c1 conformer 2, 5.6 kJ/mol
O 1.52 -3.79 1.93
N 0.72 -2.80 1.36
C 1.43 -1.79 1.03
C 0.80 -0.62 0.41
C 1.63 0.48 0.08
C 1.12 1.61 -0.50
C -0.26 1.67 -0.78
N -0.77 2.80 -1.35
N -2.04 2.86 -1.60
C -2.81 1.78 -1.27
N -2.43 0.66 -0.72
C -1.10 0.58 -0.45
C -0.55 -0.57 0.14
H 0.89 -4.48 2.13
H 2.50 -1.78 1.21
H 2.69 0.42 0.29
H 1.74 2.46 -0.76
H -3.86 1.90 -1.51
H -1.21 -1.40 0.39

### CS(=O)(=O)c1ccc(-c2ccccc2)nn1

1: C1-S2-C5-C6 -142°; C7-C8-C9-C10 -153°, 0.0
2: C1-S2-C5-C6 -138°; C7-C8-C9-C10 -27°, 0.0

### CN(C)c1cnccc1C#N

1: C1-N2-C4-C5 -12°, 0.0
2: C1-N2-C4-C5 -114°, 13.6